## Computed deprotonation enthalpies of CS(=O)(=O)c1nccc(CO)n1 (isolated molecules, 298.15 K, from a machine-learned potential, ±0.02 eV)

ion formed: atom, deprotonation enthalpy (eV)
- CS(=O)(=O)c1nccc(C[O-])n1: O, 15.306
- [CH2-]S(=O)(=O)c1nccc(CO)n1: C, 15.534